Conformers, computed (gas phase, atoms numbered as in the SMILES, hydrogens last, ±0.4 kJ/mol):

**CC/C(=N/OC(N)=O)c1cc(C)c(C(F)(F)F)nn1**

conformer: shape, relative energy (kJ/mol)
1: C1-C2-C3-N4 115°; C3-N4-O5-C6 -178°; N4-O5-C6-N7 0°; O5-C6-N7-H25 4°; C2-C3-C9-C10 142°, 0.0
2: C1-C2-C3-N4 -1°; C3-N4-O5-C6 -179°; N4-O5-C6-N7 0°; O5-C6-N7-H25 175°; C2-C3-C9-C10 140°, 1.8
3: C1-C2-C3-N4 90°; C3-N4-O5-C6 178°; N4-O5-C6-N7 -3°; O5-C6-N7-H25 178°; C2-C3-C9-C10 -152°, 3.6

**CC/C(=N\OC(N)=O)c1cc(C)c(C(F)(F)F)nn1**

1: C1-C2-C3-N4 85°; C3-N4-O5-C6 180°; N4-O5-C6-N7 -1°; O5-C6-N7-H25 171°; C2-C3-C9-C10 -167°, 0.0
2: C1-C2-C3-N4 -87°; C3-N4-O5-C6 -177°; N4-O5-C6-N7 -1°; O5-C6-N7-H25 171°; C2-C3-C9-C10 -164°, 0.7
3: C1-C2-C3-N4 89°; C3-N4-O5-C6 177°; N4-O5-C6-N7 176°; O5-C6-N7-H25 167°; C2-C3-C9-C10 -177°, 2.5

**C=CN(c1cnc[nH]1)[C@@H](c1ccc(C)c(OC)c1)S(C)(=O)=O**

1: C1-C2-N3-C4 5°; C2-N3-C4-C5 -95°; C2-N3-C9-C10 158°; N3-C9-C10-C11 -116°; C13-C15-O16-C17 174°; hydrogen bond N8-H···O21 2.09 Å, 0.0
2: C1-C2-N3-C4 -176°; C2-N3-C4-C5 100°; C2-N3-C9-C10 139°; N3-C9-C10-C11 -109°; C13-C15-O16-C17 176°, 16.0
3: C1-C2-N3-C4 10°; C2-N3-C4-C5 -96°; C2-N3-C9-C10 -67°; N3-C9-C10-C11 14°; C13-C15-O16-C17 177°, 19.4
4: C1-C2-N3-C4 159°; C2-N3-C4-C5 -56°; C2-N3-C9-C10 81°; N3-C9-C10-C11 56°; C13-C15-O16-C17 -179°; hydrogen bond N8-H···O22 2.19 Å, 22.8
5: C1-C2-N3-C4 -4°; C2-N3-C4-C5 107°; C2-N3-C9-C10 -75°; N3-C9-C10-C11 -161°; C13-C15-O16-C17 179°, 29.2

**SC[C@@H]1CCC[C@@H]2N[C@H]12**

1: H10-S1-C2-C3 66°; S1-C2-C3-C4 -173°, 0.0
2: H10-S1-C2-C3 -75°; S1-C2-C3-C4 -176°, 1.0
3: H10-S1-C2-C3 -67°; S1-C2-C3-C4 -63°, 2.9
4: H10-S1-C2-C3 -176°; S1-C2-C3-C4 -171°, 3.5
5: H10-S1-C2-C3 68°; S1-C2-C3-C4 63°, 8.1